Electron affinities of radicals, computed (isolated molecules, 298.15 K, machine-learned potential, ±0.02 eV):

radical: anion; electron affinity (eV)
- CON1CC1[CH]C(C)=O: CON1CC1[CH-]C(C)=O; 2.002
- [CH2]C(=O)CC1CN1OC: [CH2-]C(=O)CC1CN1OC; 2.067
- [CH2]S(=O)(=O)c1cc(OC)ccn1: [CH2-]S(=O)(=O)c1cc(OC)ccn1; 2.404
- NC(=O)[CH]C(S)C(=O)O: NC(=O)[CH-]C(S)C(=O)O; 2.798
- NC(=O)C[C](S)C(=O)O: NC(=O)C[C-](S)C(=O)O; 2.359
- NC(=O)CC([S])C(=O)O: NC(=O)CC([S-])C(=O)O; 3.420
- NC(=O)CC(S)C([O])=O: NC(=O)CC(S)C(=O)[O-]; 4.137
- CCCCC([CH]C(=O)OC)c1ccccc1: CCCCC([CH-]C(=O)OC)c1ccccc1; 1.828
- [C]#CC(CCc1ccccc1)CCS(C)(=O)=O: [C-]#CC(CCc1ccccc1)CCS(C)(=O)=O; 3.569
- C#CC(C[CH]S(C)(=O)=O)CCc1ccccc1: C#CC(C[CH-]S(C)(=O)=O)CCc1ccccc1; 2.090
- C#CC(CCc1ccccc1)CCS([CH2])(=O)=O: C#CC(CCc1ccccc1)CCS([CH2-])(=O)=O; 2.262
- CC(=O)[C](O)CC(=O)O: CC(=O)[C-](O)CC(=O)O; 2.026
- CC(=O)C(O)[CH]C(=O)O: CC(=O)C(O)[CH-]C(=O)O; 2.503
- CC(=O)C(O)CC([O])=O: CC(=O)C(O)CC(=O)[O-]; 4.124
- [CH2]C(=O)Oc1cc2cccc(N(C)C)c2[nH]1: [CH2-]C(=O)Oc1cc2cccc(N(C)C)c2[nH]1; 2.594
- CC(=O)OC1=Cc2cccc(N(C)C)c2[N]1: CC(=O)Oc1cc2cccc(N(C)C)c2[n-]1; 2.667